Calculated bond strengths of CS(=O)(=O)c1cccc(OC(F)(F)F)c1 (gas phase, 298.15 K, ±0.6 kcal/mol):

bond	radicals formed	bond dissociation enthalpy (kcal/mol)
C-F	CS(=O)(=O)c1cccc(O[C](F)F)c1 + [F]	126.8
C-H	CS(=O)(=O)c1[c]c(OC(F)(F)F)ccc1 + [H]	115.7
C-H	CS(=O)(=O)c1[c]ccc(OC(F)(F)F)c1 + [H]	115.1
C-H	CS(=O)(=O)c1cc[c]c(OC(F)(F)F)c1 + [H]	114.5
C-H	CS(=O)(=O)c1c[c]cc(OC(F)(F)F)c1 + [H]	113.7
C-O	CS(=O)(=O)c1c[c]ccc1 + [O]C(F)(F)F	109.5
C-H	[CH2]S(=O)(=O)c1cccc(OC(F)(F)F)c1 + [H]	104.4
C-O	CS(=O)(=O)c1cccc([O])c1 + F[C](F)F	82.7
C-S	C[S](=O)=O + FC(F)(F)Oc1c[c]ccc1	82.2
C-S	[CH3] + O=[S](=O)c1cccc(OC(F)(F)F)c1	72.2